Computed bonds broken and formed (gas phase, 298.15 K, bond dissociation enthalpies in kcal/mol, ±0.5 kcal/mol):

C=CCOC=CCl + F → C=CCF + OC=CCl
Broken: C-O in C=CCOC=CCl 45.2, F-H in F 136.3
Formed: C-F in C=CCF 97.3, O-H in OC=CCl 84.0
ΔH = 181.5 - 181.3 = 0.2 kcal/mol